Bonds broken and formed, computed (isolated molecules, 298.15 K, bond dissociation enthalpies in kJ/mol, from a machine-learned potential, ±3 kJ/mol):

COC(=O)CN(C)C(=O)CNC(C)=O + OO -> CC(=O)NCC(=O)N(C)CO + COC(=O)O; broken C-C in COC(=O)CN(C)C(=O)CNC(C)=O 359, O-O in OO 210; formed C-O in CC(=O)NCC(=O)N(C)CO 386, C-O in COC(=O)O 468; ΔH 569 - 854 = -285 kJ/mol

COC(=O)CN(C)C(=O)CO + Cl -> COC(=O)Cl + CN(C)C(=O)CO; broken C-C in COC(=O)CN(C)C(=O)CO 359, Cl-H in Cl 431; formed C-Cl in COC(=O)Cl 360, C-H in CN(C)C(=O)CO 388; ΔH 790 - 748 = 42 kJ/mol

COC(=O)CN(C)C(=O)C[N+](=O)[O-] + OO -> COC(=O)O + CN(CO)C(=O)C[N+](=O)[O-]; broken C-C in COC(=O)CN(C)C(=O)C[N+](=O)[O-] 358, O-O in OO 210; formed C-O in COC(=O)O 468, C-O in CN(CO)C(=O)C[N+](=O)[O-] 386; ΔH 568 - 854 = -286 kJ/mol